# Calculated bond dissociation enthalpy by substituent (gas phase, 298.15 K, from a machine-learned potential, ±0.6 kcal/mol)

| substituent | molecule | product | bond dissociation enthalpy (kcal/mol) |
| --- | --- | --- | --- |
| H | CC(C)c1ccccc1 (isopropylbenzene) | CC(C)c1[c]cccc1 + [H] | 111.9 |
| formyl | CC(C)c1cccc(C=O)c1 | CC(C)c1[c]ccc(C=O)c1 + [H] | 112.1 |
| methoxycarbonyl | COC(=O)c1cccc(C(C)C)c1 | COC(=O)c1cc[c]c(C(C)C)c1 + [H] | 112.1 |
| hydroxymethyl | CC(C)c1cccc(CO)c1 | CC(C)c1[c]ccc(CO)c1 + [H] | 112.2 |
| acetyl | CC(=O)c1cccc(C(C)C)c1 | CC(=O)c1cc[c]c(C(C)C)c1 + [H] | 112.2 |
| carboxy | CC(C)c1cccc(C(=O)O)c1 | CC(C)c1[c]ccc(C(=O)O)c1 + [H] | 112.2 |
| aminomethyl | CC(C)c1cccc(CN)c1 | CC(C)c1[c]ccc(CN)c1 + [H] | 112.2 |
| ethyl | CCc1cccc(C(C)C)c1 | CCc1cc[c]c(C(C)C)c1 + [H] | 112.2 |
| methyl | Cc1cccc(C(C)C)c1 | Cc1cc[c]c(C(C)C)c1 + [H] | 112.2 |
| benzyl | CC(C)c1cccc(Cc2ccccc2)c1 | CC(C)c1[c]ccc(Cc2ccccc2)c1 + [H] | 112.3 |
| ethynyl | C#Cc1cccc(C(C)C)c1 | C#Cc1cc[c]c(C(C)C)c1 + [H] | 112.3 |
| tert-butyl | CC(C)c1cccc(C(C)(C)C)c1 | CC(C)c1[c]ccc(C(C)(C)C)c1 + [H] | 112.3 |
| isopropyl | CC(C)c1cccc(C(C)C)c1 | CC(C)c1[c]ccc(C(C)C)c1 + [H] | 112.3 |
| carbamoyl | CC(C)c1cccc(C(N)=O)c1 | CC(C)c1[c]ccc(C(N)=O)c1 + [H] | 112.3 |
| vinyl | C=Cc1cccc(C(C)C)c1 | C=Cc1cc[c]c(C(C)C)c1 + [H] | 112.3 |
| phenyl | CC(C)c1cccc(-c2ccccc2)c1 | CC(C)c1[c]ccc(-c2ccccc2)c1 + [H] | 112.3 |
| cyclopropyl | CC(C)c1cccc(C2CC2)c1 | CC(C)c1[c]ccc(C2CC2)c1 + [H] | 112.4 |
| cyano | CC(C)c1cccc(C#N)c1 | CC(C)c1[c]ccc(C#N)c1 + [H] | 112.4 |
| trifluoromethyl | CC(C)c1cccc(C(F)(F)F)c1 | CC(C)c1[c]ccc(C(F)(F)F)c1 + [H] | 112.4 |
| methylsulfonyl | CC(C)c1cccc(S(C)(=O)=O)c1 | CC(C)c1[c]ccc(S(C)(=O)=O)c1 + [H] | 112.4 |
| methylthio | CSc1cccc(C(C)C)c1 | CSc1cc[c]c(C(C)C)c1 + [H] | 112.7 |
| mercapto | CC(C)c1cccc(S)c1 | CC(C)c1[c]ccc(S)c1 + [H] | 112.7 |
| bromo | CC(C)c1cccc(Br)c1 | CC(C)c1[c]ccc(Br)c1 + [H] | 112.7 |
| nitro | CC(C)c1cccc([N+](=O)[O-])c1 | CC(C)c1[c]ccc([N+](=O)[O-])c1 + [H] | 112.7 |
| chloro | CC(C)c1cccc(Cl)c1 | CC(C)c1[c]ccc(Cl)c1 + [H] | 112.8 |
| acetoxy | CC(=O)Oc1cccc(C(C)C)c1 | CC(=O)Oc1cc[c]c(C(C)C)c1 + [H] | 112.8 |
| amino | CC(C)c1cccc(N)c1 | CC(C)c1[c]ccc(N)c1 + [H] | 113.0 |
| methoxy | COc1cccc(C(C)C)c1 | COc1cc[c]c(C(C)C)c1 + [H] | 113.0 |
| acetamido | CC(=O)Nc1cccc(C(C)C)c1 | CC(=O)Nc1cc[c]c(C(C)C)c1 + [H] | 113.0 |
| dimethylamino | CC(C)c1cccc(N(C)C)c1 | CC(C)c1[c]ccc(N(C)C)c1 + [H] | 113.1 |
| hydroxy | CC(C)c1cccc(O)c1 | CC(C)c1[c]ccc(O)c1 + [H] | 113.1 |
| fluoro | CC(C)c1cccc(F)c1 | CC(C)c1[c]ccc(F)c1 + [H] | 113.5 |

| substituent | molecule | product | bond dissociation enthalpy (kcal/mol) |
| --- | --- | --- | --- |
| hydroxy | OCNc1cccc(Cc2ccccc2)c1 | OCNc1[c]ccc(Cc2ccccc2)c1 + [H] | 112.1 |
| aminomethyl | NCCNc1cccc(Cc2ccccc2)c1 | NCCNc1[c]ccc(Cc2ccccc2)c1 + [H] | 112.6 |
| ethyl | CCCNc1cccc(Cc2ccccc2)c1 | CCCNc1[c]ccc(Cc2ccccc2)c1 + [H] | 112.8 |
| amino | NCNc1cccc(Cc2ccccc2)c1 | NCNc1[c]ccc(Cc2ccccc2)c1 + [H] | 113.0 |
| dimethylamino | CN(C)CNc1cccc(Cc2ccccc2)c1 | CN(C)CNc1[c]ccc(Cc2ccccc2)c1 + [H] | 113.1 |
| vinyl | C=CCNc1cccc(Cc2ccccc2)c1 | C=CCNc1[c]ccc(Cc2ccccc2)c1 + [H] | 113.2 |
| isopropyl | CC(C)CNc1cccc(Cc2ccccc2)c1 | CC(C)CNc1[c]ccc(Cc2ccccc2)c1 + [H] | 113.3 |
| methyl | CCNc1cccc(Cc2ccccc2)c1 | CCNc1[c]ccc(Cc2ccccc2)c1 + [H] | 113.3 |
| H | CNc1cccc(Cc2ccccc2)c1 | CNc1[c]ccc(Cc2ccccc2)c1 + [H] | 113.3 |
| formyl | O=CCNc1cccc(Cc2ccccc2)c1 | O=CCNc1[c]ccc(Cc2ccccc2)c1 + [H] | 113.3 |
| cyclopropyl | c1ccc(Cc2cccc(NCC3CC3)c2)cc1 | [c]1ccc(Cc2ccccc2)cc1NCC1CC1 + [H] | 113.3 |
| hydroxymethyl | OCCNc1cccc(Cc2ccccc2)c1 | OCCNc1[c]ccc(Cc2ccccc2)c1 + [H] | 113.3 |
| ethynyl | C#CCNc1cccc(Cc2ccccc2)c1 | C#CCNc1[c]ccc(Cc2ccccc2)c1 + [H] | 113.4 |
| carbamoyl | NC(=O)CNc1cccc(Cc2ccccc2)c1 | NC(=O)CNc1[c]ccc(Cc2ccccc2)c1 + [H] | 113.4 |
| methoxy | COCNc1cccc(Cc2ccccc2)c1 | COCNc1[c]ccc(Cc2ccccc2)c1 + [H] | 113.4 |
| methylthio | CSCNc1cccc(Cc2ccccc2)c1 | CSCNc1[c]ccc(Cc2ccccc2)c1 + [H] | 113.4 |
| nitro | O=[N+]([O-])CNc1cccc(Cc2ccccc2)c1 | O=[N+]([O-])CNc1[c]ccc(Cc2ccccc2)c1 + [H] | 113.4 |
| acetyl | CC(=O)CNc1cccc(Cc2ccccc2)c1 | CC(=O)CNc1[c]ccc(Cc2ccccc2)c1 + [H] | 113.5 |
| mercapto | SCNc1cccc(Cc2ccccc2)c1 | SCNc1[c]ccc(Cc2ccccc2)c1 + [H] | 113.5 |
| fluoro | FCNc1cccc(Cc2ccccc2)c1 | FCNc1[c]ccc(Cc2ccccc2)c1 + [H] | 113.5 |
| chloro | ClCNc1cccc(Cc2ccccc2)c1 | ClCNc1[c]ccc(Cc2ccccc2)c1 + [H] | 113.6 |
| bromo | BrCNc1cccc(Cc2ccccc2)c1 | BrCNc1[c]ccc(Cc2ccccc2)c1 + [H] | 113.6 |
| carboxy | O=C(O)CNc1cccc(Cc2ccccc2)c1 | O=C(O)CNc1[c]ccc(Cc2ccccc2)c1 + [H] | 113.6 |
| cyano | N#CCNc1cccc(Cc2ccccc2)c1 | N#CCNc1[c]ccc(Cc2ccccc2)c1 + [H] | 113.6 |